**Computed conformers of CP(C)CC(=O)NC[Si](C)(C)c1ccc(Cl)cc1Br (isolated molecules, atoms numbered as in the SMILES, hydrogens last, ±0.4 kJ/mol)**

| conformer | shape | ΔE (kJ/mol) |
| --- | --- | --- |
| 1 | C1-P2-C4-C5 -77°; P2-C4-C5-O6 151°; C4-C5-N7-C8 -167°; C5-N7-C8-Si9 58°; N7-C8-Si9-C10 -104° | 0.00 |
| 2 | C1-P2-C4-C5 -171°; P2-C4-C5-O6 128°; C4-C5-N7-C8 173°; C5-N7-C8-Si9 -176°; N7-C8-Si9-C10 157° | 6.05 |
| 3 | C1-P2-C4-C5 41°; P2-C4-C5-O6 76°; C4-C5-N7-C8 176°; C5-N7-C8-Si9 124°; N7-C8-Si9-C10 172° | 6.87 |
| 4 | C1-P2-C4-C5 171°; P2-C4-C5-O6 -98°; C4-C5-N7-C8 -170°; C5-N7-C8-Si9 105°; N7-C8-Si9-C10 -53° | 10.87 |
| 5 | C1-P2-C4-C5 -171°; P2-C4-C5-O6 129°; C4-C5-N7-C8 179°; C5-N7-C8-Si9 93°; N7-C8-Si9-C10 -55° | 11.10 |